**Heats of reaction (computed, gas phase, 298.15 K, from a machine-learned potential, ±0.04 eV)**

reaction: type | reaction enthalpy (eV) | Gibbs energy of reaction (eV)
- O=C(OCCl)c1cccc(CCC(F)(F)F)c1 + Cl (hydrogen chloride) → COC(=O)c1cccc(CCC(F)(F)F)c1 + ClCl (chlorine): reverse of the chlorination of a saturated carbon | 1.158 | 1.130
- COC(=O)c1cc(CCC(F)(F)F)ccc1Cl + Cl (hydrogen chloride) → COC(=O)c1cccc(CCC(F)(F)F)c1 + ClCl (chlorine): reverse of the chlorination of the aromatic ring | 1.036 | 1.013
- CCCc1cccc(C(=O)OC)c1 + FC(F)F (fluoroform) → COC(=O)c1cccc(CCC(F)(F)F)c1 + C (methane): reverse of the exchange of groups with methane | -0.420 | -0.322
- COC(=O)c1cccc(CCC(F)(F)F)c1[N+](=O)[O-] + O (water) → COC(=O)c1cccc(CCC(F)(F)F)c1 + O[N+](=O)[O-] (nitric acid): reverse of the nitration of the aromatic ring with nitric acid | 1.007 | 0.926
- CSc1ccc(Cl)c(Br)c1 + Cl (hydrogen chloride) → CSc1cccc(Br)c1 + ClCl (chlorine): reverse of the chlorination of the aromatic ring | 1.171 | 1.145
- CSc1ccc([N+](=O)[O-])c(Br)c1 + O (water) → CSc1cccc(Br)c1 + O[N+](=O)[O-] (nitric acid): reverse of the nitration of the aromatic ring with nitric acid | 1.028 | 0.965
- ClCSc1cccc(Br)c1 + Cl (hydrogen chloride) → CSc1cccc(Br)c1 + ClCl (chlorine): reverse of the chlorination of a saturated carbon | 1.123 | 1.095
- CS(=O)c1cccc(Br)c1 + O (water) → CSc1cccc(Br)c1 + OO (hydrogen peroxide): reverse of the oxidation of the sulfur atom with hydrogen peroxide | 2.166 | 2.105
- COC=O (methyl formate) + Cc1c[nH]c2cc(CN)ccc12 → COC(=O)c1c[nH]c2cc(CN)ccc12 + C (methane): reverse of the exchange of groups with methane | -0.535 | -0.413
- COC(=O)c1c[nH]c2cc(C(N)Cl)ccc12 + Cl (hydrogen chloride) → COC(=O)c1c[nH]c2cc(CN)ccc12 + ClCl (chlorine): reverse of the chlorination of a saturated carbon | 1.476 | 1.430
- CN (methylamine) + COC(=O)c1c[nH]c2cc(C)ccc12 → COC(=O)c1c[nH]c2cc(CN)ccc12 + C (methane): reverse of the exchange of groups with methane | -0.190 | -0.078
- NCc1ccc2c(C(=O)OCCl)c[nH]c2c1 + Cl (hydrogen chloride) → COC(=O)c1c[nH]c2cc(CN)ccc12 + ClCl (chlorine): reverse of the chlorination of a saturated carbon | 1.238 | 1.202